Conformers, computed (isolated molecules, atoms numbered as in the SMILES, hydrogens last, ±0.4 kJ/mol)

O=C[C@H]1C[C@H](C(=O)O)CO1

conformer	shape	relative energy (kJ/mol)
1	O1-C2-C3-C4 26°; C4-C5-C6-O7 0°; C5-C6-O8-H16 179°	0.0
2	O1-C2-C3-C4 35°; C4-C5-C6-O7 -50°; C5-C6-O8-H16 179°	0.9
3	O1-C2-C3-C4 -107°; C4-C5-C6-O7 0°; C5-C6-O8-H16 179°	4.5
4	O1-C2-C3-C4 -100°; C4-C5-C6-O7 -12°; C5-C6-O8-H16 178°	5.3
5	O1-C2-C3-C4 25°; C4-C5-C6-O7 -175°; C5-C6-O8-H16 -180°	5.7

CC(=O)O/N=C(/F)[C@H]1C[C@H](N)[C@@H]1N

conformer	shape	relative energy (kJ/mol)
1	C1-C2-O4-N5 171°; C2-O4-N5-C6 89°; N5-C6-C8-C9 146°; C9-C10-N11-H21 69°; C10-C12-N13-H24 -177°	0.0
2	C1-C2-O4-N5 0°; C2-O4-N5-C6 177°; N5-C6-C8-C9 -52°; C9-C10-N11-H21 -171°; C10-C12-N13-H24 -66°	6.9
3	C1-C2-O4-N5 -177°; C2-O4-N5-C6 -180°; N5-C6-C8-C9 133°; C9-C10-N11-H21 -177°; C10-C12-N13-H24 82°	8.5
4	C1-C2-O4-N5 2°; C2-O4-N5-C6 178°; N5-C6-C8-C9 -158°; C9-C10-N11-H21 176°; C10-C12-N13-H24 71°	12.7
5	C1-C2-O4-N5 -178°; C2-O4-N5-C6 -177°; N5-C6-C8-C9 134°; C9-C10-N11-H21 174°; C10-C12-N13-H24 78°	14.9

CC(=O)O/N=C(/F)[C@H]1C[C@@H](N)[C@H]1N

conformer	shape	relative energy (kJ/mol)
1	C1-C2-O4-N5 3°; C2-O4-N5-C6 -175°; N5-C6-C8-C9 -165°; C9-C10-N11-H21 -178°; C10-C12-N13-H24 171°	0.0
2	C1-C2-O4-N5 3°; C2-O4-N5-C6 -176°; N5-C6-C8-C9 -175°; C9-C10-N11-H21 -66°; C10-C12-N13-H24 61°	1.2
3	C1-C2-O4-N5 179°; C2-O4-N5-C6 -178°; N5-C6-C8-C9 -169°; C9-C10-N11-H21 -83°; C10-C12-N13-H24 -70°	2.9
4	C1-C2-O4-N5 -180°; C2-O4-N5-C6 -179°; N5-C6-C8-C9 -168°; C9-C10-N11-H21 61°; C10-C12-N13-H24 166°	5.0

CC(=O)O/N=C(\F)[C@H]1C[C@H](N)[C@H]1N

conformer	shape	relative energy (kJ/mol)
1	C1-C2-O4-N5 -172°; C2-O4-N5-C6 -75°; N5-C6-C8-C9 156°; C9-C10-N11-H21 -163°; C10-C12-N13-H24 70°	0.0
2	C1-C2-O4-N5 179°; C2-O4-N5-C6 175°; N5-C6-C8-C9 -85°; C9-C10-N11-H21 81°; C10-C12-N13-H24 -73°; hydrogen bond N13-H···N5 2.27 Å	1.1
3	C1-C2-O4-N5 -177°; C2-O4-N5-C6 -174°; N5-C6-C8-C9 -6°; C9-C10-N11-H21 76°; C10-C12-N13-H24 58°	2.1
4	C1-C2-O4-N5 177°; C2-O4-N5-C6 167°; N5-C6-C8-C9 -10°; C9-C10-N11-H21 70°; C10-C12-N13-H24 50°	9.7
5	C1-C2-O4-N5 -178°; C2-O4-N5-C6 -179°; N5-C6-C8-C9 1°; C9-C10-N11-H21 58°; C10-C12-N13-H24 174°	10.1

O=C(Cc1ccc([N+](=O)[O-])cc1)C[C@H](O)[C@H]1CO1

conformer	shape	relative energy (kJ/mol)
1	O1-C2-C3-C4 -125°; C2-C3-C4-C5 -102°; C6-C7-N8-O9 0°; O1-C2-C13-C14 -93°; C2-C13-C14-O15 -67°; hydrogen bond O15-H···O18 2.18 Å	0.0
2	O1-C2-C3-C4 -128°; C2-C3-C4-C5 -101°; C6-C7-N8-O9 -178°; O1-C2-C13-C14 -95°; C2-C13-C14-O15 -67°; hydrogen bond O15-H···O18 2.17 Å	0.0
3	O1-C2-C3-C4 -98°; C2-C3-C4-C5 67°; C6-C7-N8-O9 1°; O1-C2-C13-C14 13°; C2-C13-C14-O15 -175°; hydrogen bond O15-H···O18 2.17 Å	0.5
4	O1-C2-C3-C4 96°; C2-C3-C4-C5 -66°; C6-C7-N8-O9 1°; O1-C2-C13-C14 -8°; C2-C13-C14-O15 -170°; hydrogen bond O15-H···O18 2.17 Å	2.2
5	O1-C2-C3-C4 -120°; C2-C3-C4-C5 70°; C6-C7-N8-O9 -179°; O1-C2-C13-C14 -19°; C2-C13-C14-O15 61°; hydrogen bond O15-H···O1 2.05 Å	3.5

O=C(Cc1ccc([N+](=O)[O-])cc1)C[C@H](O)[C@@H]1CO1

conformer	shape	relative energy (kJ/mol)
1	O1-C2-C3-C4 -102°; C2-C3-C4-C5 -107°; C6-C7-N8-O9 180°; O1-C2-C13-C14 37°; C2-C13-C14-O15 -174°	0.0
2	O1-C2-C3-C4 11°; C2-C3-C4-C5 -100°; C6-C7-N8-O9 178°; O1-C2-C13-C14 -43°; C2-C13-C14-O15 64°; hydrogen bond O15-H···O1 1.97 Å	0.6
3	O1-C2-C3-C4 -112°; C2-C3-C4-C5 -113°; C6-C7-N8-O9 0°; O1-C2-C13-C14 -80°; C2-C13-C14-O15 -63°	0.7
4	O1-C2-C3-C4 9°; C2-C3-C4-C5 -88°; C6-C7-N8-O9 -1°; O1-C2-C13-C14 4°; C2-C13-C14-O15 -168°; hydrogen bond O15-H···O18 2.19 Å	2.0
5	O1-C2-C3-C4 103°; C2-C3-C4-C5 -68°; C6-C7-N8-O9 179°; O1-C2-C13-C14 1°; C2-C13-C14-O15 -166°	3.1